Vibrations (calculated, gas phase, harmonic)

CC(C)C[C@H](C=O)c1cccs1, C10H14OS:

Frequencies (harmonic, cm-1): 35, 46, 63, 65, 136, 154, 187, 230, 246, 256, 309, 344, 388, 422, 466, 538, 569, 607, 644, 698, 712, 759, 840, 841, 863, 877, 905, 915, 931, 975, 986, 1025, 1051, 1070, 1102, 1153, 1158, 1205, 1212, 1224, 1263, 1288, 1316, 1346, 1377, 1395, 1398, 1406, 1417, 1422, 1478, 1485, 1495, 1501, 1512, 1518, 1577, 1778, 2928, 3020, 3024, 3026, 3028, 3036, 3078, 3097, 3103, 3109, 3112, 3204, 3225, 3256
Zero-point energy: 570.7 kJ/mol
Entropy at 298.15 K (vibrations below 60 cm^-1 counted as 60): 475.0 J/(mol K)
Rotational constants (GHz): 0.992, 0.621, 0.494

ClCC/C=C/Cc1ccccc1, C11H13Cl:

Frequencies (harmonic, cm-1): 23, 33, 47, 84, 140, 190, 218, 274, 316, 336, 412, 442, 468, 529, 582, 628, 689, 711, 749, 783, 836, 863, 878, 915, 932, 954, 991, 992, 1007, 1018, 1032, 1051, 1091, 1103, 1109, 1172, 1175, 1202, 1220, 1232, 1240, 1289, 1323, 1330, 1339, 1348, 1370, 1390, 1476, 1478, 1488, 1492, 1533, 1632, 1653, 1728, 3022, 3026, 3068, 3084, 3094, 3126, 3139, 3151, 3168, 3176, 3185, 3194, 3206
Zero-point energy: 551.3 kJ/mol
Entropy at 298.15 K (vibrations below 60 cm^-1 counted as 60): 454.8 J/(mol K)
Rotational constants (GHz): 1.519, 0.395, 0.321

ClCC/C=C\Cc1ccccc1, C11H13Cl:

Frequencies (harmonic, cm-1): 24, 41, 77, 88, 145, 185, 228, 277, 331, 351, 410, 456, 488, 554, 625, 630, 707, 724, 753, 771, 787, 842, 858, 905, 936, 966, 987, 994, 1005, 1007, 1020, 1050, 1062, 1076, 1104, 1166, 1174, 1200, 1221, 1227, 1267, 1271, 1313, 1324, 1340, 1354, 1364, 1428, 1485, 1489, 1493, 1504, 1532, 1632, 1652, 1698, 3043, 3058, 3086, 3089, 3109, 3148, 3156, 3170, 3171, 3172, 3187, 3197, 3209
Zero-point energy: 552.6 kJ/mol
Entropy at 298.15 K (vibrations below 60 cm^-1 counted as 60): 448.7 J/(mol K)
Rotational constants (GHz): 0.934, 0.690, 0.468

CCO[C@H]1C[C@@H](CCO)S1, C7H14O2S:

Frequencies (harmonic, cm-1): 34, 58, 78, 123, 132, 172, 197, 249, 254, 314, 335, 382, 403, 484, 511, 604, 655, 769, 811, 828, 882, 896, 941, 1005, 1034, 1054, 1063, 1102, 1112, 1137, 1150, 1185, 1190, 1193, 1250, 1252, 1267, 1299, 1310, 1315, 1340, 1362, 1404, 1407, 1442, 1454, 1472, 1477, 1494, 1509, 1529, 1529, 2994, 3010, 3025, 3034, 3044, 3051, 3054, 3065, 3085, 3122, 3131, 3133, 3136, 3864
Zero-point energy: 545.5 kJ/mol
Entropy at 298.15 K (vibrations below 60 cm^-1 counted as 60): 449.2 J/(mol K)
Rotational constants (GHz): 1.986, 0.592, 0.550

CO[C@H]1C[C@H]2CC[C@@](C)(C(C)=O)C[C@@H]2S[C@H]1OC, C14H24O3S:

Frequencies (harmonic, cm-1): 39, 46, 63, 72, 92, 112, 133, 155, 171, 182, 198, 213, 226, 246, 260, 262, 273, 284, 298, 315, 346, 375, 391, 407, 450, 452, 466, 494, 524, 558, 599, 633, 660, 684, 766, 789, 829, 871, 889, 904, 932, 955, 964, 979, 998, 1006, 1022, 1034, 1062, 1089, 1100, 1114, 1126, 1139, 1145, 1159, 1172, 1179, 1182, 1184, 1196, 1210, 1225, 1232, 1248, 1271, 1282, 1290, 1305, 1327, 1337, 1356, 1359, 1365, 1380, 1384, 1389, 1394, 1404, 1411, 1415, 1469, 1476, 1478, 1478, 1487, 1491, 1496, 1497, 1501, 1501, 1504, 1507, 1519, 1520, 1760, 2984, 2993, 2995, 3004, 3009, 3019, 3022, 3029, 3032, 3036, 3045, 3047, 3055, 3073, 3078, 3081, 3096, 3099, 3109, 3114, 3119, 3136, 3147, 3160
Zero-point energy: 964.3 kJ/mol
Entropy at 298.15 K (vibrations below 60 cm^-1 counted as 60): 589.0 J/(mol K)
Rotational constants (GHz): 0.713, 0.232, 0.212

CO[C@H]1S[C@H]2C[C@@](C)(C(C)=O)CC[C@H]2C[C@@H]1OC, C14H24O3S:

Frequencies (harmonic, cm-1): 13, 63, 72, 90, 93, 100, 105, 127, 164, 180, 202, 214, 214, 238, 241, 260, 286, 293, 300, 320, 324, 369, 405, 413, 451, 484, 484, 509, 540, 568, 595, 646, 659, 692, 722, 770, 795, 853, 891, 913, 920, 935, 973, 984, 992, 1003, 1024, 1042, 1052, 1068, 1080, 1117, 1124, 1132, 1141, 1152, 1168, 1182, 1187, 1195, 1217, 1219, 1224, 1229, 1243, 1278, 1292, 1303, 1309, 1334, 1341, 1352, 1359, 1366, 1382, 1388, 1393, 1396, 1403, 1407, 1414, 1468, 1477, 1479, 1482, 1484, 1485, 1488, 1498, 1499, 1502, 1505, 1507, 1514, 1516, 1757, 3002, 3005, 3006, 3008, 3012, 3012, 3016, 3032, 3036, 3046, 3051, 3063, 3071, 3073, 3084, 3094, 3096, 3097, 3111, 3115, 3128, 3140, 3150, 3158
Zero-point energy: 964.5 kJ/mol
Entropy at 298.15 K (vibrations below 60 cm^-1 counted as 60): 589.9 J/(mol K)
Rotational constants (GHz): 0.641, 0.272, 0.233